Bonds broken and formed (calculated, isolated molecules, 298.15 K, bond dissociation enthalpies in kJ/mol, ±2 kJ/mol)

N#CC1CC(N)OC1=O + ammonia, N -> N#CN + NC1CCC(=O)O1
Broken: C-C in N#CC1CC(N)OC1=O 462.0, N-H in ammonia, N 448.6
Formed: C-N in N#CN 489.3, C-H in NC1CCC(=O)O1 399.2
ΔH = 910.6 - 888.5 = 22.1 kJ/mol

N#CC1CC(O)C(=O)O1 + hydrogen chloride, Cl -> O=C1OC(Cl)CC1O + hydrogen cyanide, C#N
Broken: C-C in N#CC1CC(O)C(=O)O1 471.0, Cl-H in hydrogen chloride, Cl 431.1
Formed: C-Cl in O=C1OC(Cl)CC1O 348.1, C-H in hydrogen cyanide, C#N 528.3
ΔH = 902.1 - 876.4 = 25.7 kJ/mol

N#CC1CCC(=O)O1 + hydrogen, [H][H] -> hydrogen cyanide, C#N + O=C1CCCO1
Broken: C-C in N#CC1CCC(=O)O1 471.3, H-H in hydrogen, [H][H] 435.4
Formed: C-H in hydrogen cyanide, C#N 528.3, C-H in O=C1CCCO1 405.9
ΔH = 906.7 - 934.2 = -27.5 kJ/mol

NC1CC(Br)C(=O)O1 + hydrogen sulfide, S -> NC1CC(S)C(=O)O1 + hydrogen bromide, Br
Broken: C-Br in NC1CC(Br)C(=O)O1 262.6, S-H in hydrogen sulfide, S 380.5
Formed: C-S in NC1CC(S)C(=O)O1 285.9, Br-H in hydrogen bromide, Br 364.7
ΔH = 643.1 - 650.6 = -7.5 kJ/mol

NC1CC(Br)OC1=O + chlorine, ClCl -> NC1CC(Cl)(Br)OC1=O + hydrogen chloride, Cl
Broken: C-H in NC1CC(Br)OC1=O 411.2, Cl-Cl in chlorine, ClCl 242.0
Formed: C-Cl in NC1CC(Cl)(Br)OC1=O 329.4, H-Cl in hydrogen chloride, Cl 431.1
ΔH = 653.2 - 760.5 = -107.3 kJ/mol